## Conformers of CC(C)C(=O)C(=O)c1ccc(C#N)cc1, calculated (isolated molecules, atoms numbered as in the SMILES, hydrogens last, ±0.4 kJ/mol)

conformer,shape,relative energy (kJ/mol)
1,C1-C2-C4-O5 116°; C2-C4-C6-O7 -43°; C4-C6-C8-C9 -8°,0.0
2,C1-C2-C4-O5 85°; C2-C4-C6-O7 27°; C4-C6-C8-C9 -169°,3.5
3,C1-C2-C4-O5 -142°; C2-C4-C6-O7 47°; C4-C6-C8-C9 5°,6.8